# Calculated conformers of NN[C@@H]1CCOC[C@@]1(O)C=O (gas phase, atoms numbered as in the SMILES, hydrogens last, ±0.4 kJ/mol)

conformer  shape                                                                                                                                                                                               energy above the lowest (kJ/mol)
1          H12-N1-N2-C3 -88°; N1-N2-C3-C4 -72°; C7-C8-O9-H22 120°; C7-C8-C10-O11 -121°; N2 on C3 axial; O9 on C8 equatorial; C10 on C8 axial; hydrogen bond O9-H···O11 1.98 Å                                  0.0
2          H12-N1-N2-C3 86°; N1-N2-C3-C4 -75°; C7-C8-O9-H22 123°; C7-C8-C10-O11 -124°; N2 on C3 axial; O9 on C8 equatorial; C10 on C8 axial; hydrogen bond O9-H···O11 1.99 Å                                   2.5
3          H12-N1-N2-C3 157°; N1-N2-C3-C4 55°; C7-C8-O9-H22 -148°; C7-C8-C10-O11 59°; N2 on C3 equatorial; O9 on C8 axial; C10 on C8 equatorial                                                                5.1
4          H12-N1-N2-C3 -83°; N1-N2-C3-C4 -61°; C7-C8-O9-H22 -34°; C7-C8-C10-O11 54°; N2 on C3 equatorial; O9 on C8 axial; C10 on C8 equatorial                                                                6.4
5          H12-N1-N2-C3 35°; N1-N2-C3-C4 -156°; C7-C8-O9-H22 122°; C7-C8-C10-O11 -124°; N2 on C3 axial; O9 on C8 equatorial; C10 on C8 axial; hydrogen bond N1-H···O9 2.28 Å; hydrogen bond O9-H···O11 1.97 Å  8.9